Conformers of COC(=O)[C@@H]1CCNC1 (computed, isolated molecules, atoms numbered as in the SMILES, hydrogens last, machine-learned potential, ±0.004 eV):

conformer	shape	energy above the lowest (eV)
1	C1-O2-C3-O4 0°; O2-C3-C5-C6 -165°	0.000
2	C1-O2-C3-O4 -1°; O2-C3-C5-C6 -97°	0.021
3	C1-O2-C3-O4 1°; O2-C3-C5-C6 172°	0.031
4	C1-O2-C3-O4 -1°; O2-C3-C5-C6 41°	0.035
5	C1-O2-C3-O4 0°; O2-C3-C5-C6 46°	0.049